# Isomers, calculated (gas phase, 298.15 K)

## C16H28N2O (±0.8 kcal/mol)

isomer	enthalpy above the lowest of these (kcal/mol)
O=C(N[C@@H]1CN[C@@H]2CC[C@@H]2C1)C1CCCCCCC1	5.5
O=C(N[C@@H]1C[C@@H]2CCCC[C@@H]2CCCN1)C1CCC1	0.0

## C6H9NOS (±0.19 kcal/mol)

isomer	enthalpy above the lowest of these (kcal/mol)
C#CC/C=N\C[S@@](C)=O	2.5
C#CC/C=N/C[S@@](C)=O	0.0

## C5H7F2NO2 (±0.2 kcal/mol)

isomer	enthalpy above the lowest of these (kcal/mol)
O=C1N[C@@H](CO)[C@H]1C(F)F	2.2
O=C1N[C@@H](CO)[C@@H]1C(F)F	0.0

## C9H10O3 (±0.5 kcal/mol)

isomer	enthalpy above the lowest of these (kcal/mol)
CC(=O)/C=C/[C@@H](O)c1ccco1	20.2
C#CC[C@@H]1CC[C@@H](C(=O)O)C1=O	13.2
C=CCc1ccc(C(=O)OC)o1	12.1
C=C(C)c1ccc(OC(C)=O)o1	6.3
COc1c(O)cccc1C(C)=O	0.0